Bond strengths (calculated, gas phase, 298.15 K, some bonds left out, ±2 kJ/mol)

**CSC(N)C(=O)OCN**

bond	radicals formed	bond dissociation enthalpy (kJ/mol)
C-S	C[S] + N[CH]C(=O)OCN	223.2
C-N	CS[CH]C(=O)OCN + [NH2]	311.1
C-S	[CH3] + NCOC(=O)C(N)[S]	315.6
C-C	CS[CH]N + NCO[C]=O	344.3
C-H	CS[C](N)C(=O)OCN + [H]	345.3
C-N	[CH2]OC(=O)C(N)SC + [NH2]	381.2
C-H	[CH2]SC(N)C(=O)OCN + [H]	395.1
C-H	CSC(N)C(=O)O[CH]N + [H]	413.2
C-O	CSC(N)[C]=O + NC[O]	419.2
N-H	CSC([NH])C(=O)OCN + [H]	424.6
N-H	CSC(N)C(=O)OC[NH] + [H]	433.7

**O=P(O)(O)OC(CO)c1ccc(F)cc1**

bond	radicals formed	bond dissociation enthalpy (kJ/mol)
C-C	O=P(O)(O)O[CH]c1ccc(F)cc1 + [CH2]O	335.2
C-O	[O]P(=O)(O)O + OC[CH]c1ccc(F)cc1	369.7
C-H	O=P(O)(O)O[C](CO)c1ccc(F)cc1 + [H]	372.3
C-H	O=P(O)(O)OC([CH]O)c1ccc(F)cc1 + [H]	396.8
C-O	[CH2]C(OP(=O)(O)O)c1ccc(F)cc1 + [OH]	419.4
C-C	O=P(O)(O)O[CH]CO + Fc1cc[c]cc1	436.4
O-H	[O]CC(OP(=O)(O)O)c1ccc(F)cc1 + [H]	454.5
C-H	O=P(O)(O)OC(CO)c1[c]cc(F)cc1 + [H]	472.9
C-H	O=P(O)(O)OC(CO)c1c[c]c(F)cc1 + [H]	483.4
O-P	O=[P](O)O + [O]C(CO)c1ccc(F)cc1	487.7
O-H	[O]P(=O)(O)OC(CO)c1ccc(F)cc1 + [H]	495.8
O-P	O=[P](O)OC(CO)c1ccc(F)cc1 + [OH]	527.5
C-F	O=P(O)(O)OC(CO)c1cc[c]cc1 + [F]	529.6

**Nc1cocc1C=O**

bond	radicals formed	bond dissociation enthalpy (kJ/mol)
N-H	[NH]c1cocc1C=O + [H]	359.6
C-H	Nc1cocc1[C]=O + [H]	363.7
C-C	Nc1[c]coc1 + [CH]=O	439.7
C-N	[NH2] + O=Cc1[c]coc1	449.9
C-H	Nc1co[c]c1C=O + [H]	503.6
C-H	Nc1[c]occ1C=O + [H]	506.1

**O=C(CS)Nc1ccccc1**

bond	radicals formed	bond dissociation enthalpy (kJ/mol)
C-S	[CH2]C(=O)Nc1ccccc1 + [SH]	298.9
C-C	O=[C]Nc1ccccc1 + [CH2]S	341.9
C-N	O=[C]CS + [NH]c1ccccc1	355.8
C-H	O=C([CH]S)Nc1ccccc1 + [H]	358.3
S-H	O=C(C[S])Nc1ccccc1 + [H]	363.8
N-H	O=C(CS)[N]c1ccccc1 + [H]	408.0
C-N	[NH]C(=O)CS + [c]1ccccc1	468.2
C-H	O=C(CS)Nc1c[c]ccc1 + [H]	471.2
C-H	O=C(CS)Nc1[c]cccc1 + [H]	473.6
C-H	O=C(CS)Nc1cc[c]cc1 + [H]	474.5

**FC(F)(F)C1CCOC1**

bond	radicals formed	bond dissociation enthalpy (kJ/mol)
C-H	FC(F)(F)C1[CH]OCC1 + [H]	392.2
C-H	FC(F)(F)C1C[CH]OC1 + [H]	396.4
C-C	F[C](F)F + [CH]1CCOC1	414.0
C-H	FC(F)(F)C1[CH]COC1 + [H]	416.0
C-H	FC(F)(F)[C]1CCOC1 + [H]	416.9
C-F	[F] + F[C](F)C1CCOC1	534.4

**C#Cc1cc(C(=O)OC)on1**

bond	radicals formed	bond dissociation enthalpy (kJ/mol)
C-O	C#Cc1cc(C([O])=O)on1 + [CH3]	379.3
C-H	C#Cc1cc(C(=O)O[CH2])on1 + [H]	417.5
C-O	C#Cc1cc([C]=O)on1 + C[O]	424.8
C-C	C#Cc1c[c]on1 + CO[C]=O	460.2
C-H	C#Cc1[c]c(C(=O)OC)on1 + [H]	515.6
C-H	[C]#Cc1cc(C(=O)OC)on1 + [H]	561.9
C-C	[C]#C + COC(=O)c1c[c]no1	594.0

**N#CCC(O)COP(=O)(O)O**

bond	radicals formed	bond dissociation enthalpy (kJ/mol)
C-C	[CH2]C#N + O=P(O)(O)OC[CH]O	340.2
C-H	N#CC[C](O)COP(=O)(O)O + [H]	389.4
C-C	N#CC[CH]O + [CH2]OP(=O)(O)O	400.9
C-H	N#C[CH]C(O)COP(=O)(O)O + [H]	401.4
C-O	N#CC[CH]COP(=O)(O)O + [OH]	419.9
C-H	N#CCC(O)[CH]OP(=O)(O)O + [H]	420.2
C-O	[CH2]C(O)CC#N + [O]P(=O)(O)O	422.6
O-H	N#CCC([O])COP(=O)(O)O + [H]	466.5
O-H	N#CCC(O)COP([O])(=O)O + [H]	491.9
O-P	N#CCC(O)C[O] + O=[P](O)O	500.9
C-C	[C]#N + [CH2]C(O)COP(=O)(O)O	520.5
O-P	N#CCC(O)CO[P](=O)O + [OH]	525.1

**CC(C)c1cc2ccc(CN)cc2o1**

bond	radicals formed	bond dissociation enthalpy (kJ/mol)
C-N	[CH2]c1ccc2cc(C(C)C)oc2c1 + [NH2]	302.4
C-C	[CH3] + C[CH]c1cc2ccc(CN)cc2o1	307.7
C-H	CC(C)c1cc2ccc([CH]N)cc2o1 + [H]	333.7
C-H	C[C](C)c1cc2ccc(CN)cc2o1 + [H]	342.8
C-C	CC(C)c1cc2cc[c]cc2o1 + [CH2]N	397.9
N-H	CC(C)c1cc2ccc(C[NH])cc2o1 + [H]	419.8
C-H	[CH2]C(C)c1cc2ccc(CN)cc2o1 + [H]	429.0
C-C	C[CH]C + NCc1ccc2c[c]oc2c1	463.3
C-H	CC(C)c1cc2c[c]c(CN)cc2o1 + [H]	471.0
C-H	CC(C)c1cc2[c]cc(CN)cc2o1 + [H]	473.3
C-H	CC(C)c1cc2ccc(CN)[c]c2o1 + [H]	479.7
C-H	CC(C)c1[c]c2ccc(CN)cc2o1 + [H]	501.6